Conformers, calculated (gas phase, atoms numbered as in the SMILES, hydrogens last, machine-learned potential, ±0.1 kcal/mol)

C[C@@]1(/C=N/O)CC[C@@H](/C=N\O)C1

conformer: shape | energy above the lowest (kcal/mol)
1: C1-C2-C3-N4 123°; C3-N4-O5-H17 -180°; C7-C8-C9-N10 -160°; C9-N10-O11-H24 178° | 0.00
2: C1-C2-C3-N4 122°; C3-N4-O5-H17 -180°; C7-C8-C9-N10 -161°; C9-N10-O11-H24 178° | 0.00
3: C1-C2-C3-N4 -122°; C3-N4-O5-H17 179°; C7-C8-C9-N10 -71°; C9-N10-O11-H24 -178° | 0.14
4: C1-C2-C3-N4 -122°; C3-N4-O5-H17 -179°; C7-C8-C9-N10 55°; C9-N10-O11-H24 -180° | 0.45
5: C1-C2-C3-N4 4°; C3-N4-O5-H17 -180°; C7-C8-C9-N10 -132°; C9-N10-O11-H24 179° | 0.87

C[C@@]1(/C=N/O)CC[C@H](/C=N/O)C1

1: C1-C2-C3-N4 119°; C3-N4-O5-H17 -180°; C7-C8-C9-N10 122°; C9-N10-O11-H24 180° | 0.00
2: C1-C2-C3-N4 119°; C3-N4-O5-H17 -180°; C7-C8-C9-N10 120°; C9-N10-O11-H24 180° | 0.02
3: C1-C2-C3-N4 -4°; C3-N4-O5-H17 -180°; C7-C8-C9-N10 123°; C9-N10-O11-H24 180° | 0.03
4: C1-C2-C3-N4 -119°; C3-N4-O5-H17 177°; C7-C8-C9-N10 15°; C9-N10-O11-H24 -180° | 0.52
5: C1-C2-C3-N4 1°; C3-N4-O5-H17 180°; C7-C8-C9-N10 119°; C9-N10-O11-H24 -180° | 1.17

C[C@@]1(/C=N/O)CCO[C@H](C(F)F)O1

1: C1-C2-C3-N4 106°; C3-N4-O5-H18 -179°; O8-C9-C10-F11 179°; C1 on C2 axial; C3 on C2 equatorial; C10 on C9 equatorial | 0.00
2: C1-C2-C3-N4 20°; C3-N4-O5-H18 180°; O8-C9-C10-F11 -51°; C1 on C2 axial; C3 on C2 equatorial; C10 on C9 equatorial | 1.31
3: C1-C2-C3-N4 103°; C3-N4-O5-H18 -178°; O8-C9-C10-F11 -71°; C1 on C2 axial; C3 on C2 equatorial; C10 on C9 equatorial | 1.52
4: C1-C2-C3-N4 100°; C3-N4-O5-H18 -179°; O8-C9-C10-F11 67° | 2.40
5: C1-C2-C3-N4 108°; C3-N4-O5-H18 -179°; O8-C9-C10-F11 175° | 2.64

C[C@@]1(/C=N\O)CCO[C@@H](C(F)F)O1

1: C1-C2-C3-N4 70°; C3-N4-O5-H18 -178°; O8-C9-C10-F11 -170°; C1 on C2 equatorial; C3 on C2 axial; C10 on C9 equatorial | 0.00
2: C1-C2-C3-N4 73°; C3-N4-O5-H18 180°; O8-C9-C10-F11 -175° | 2.10
3: C1-C2-C3-N4 66°; C3-N4-O5-H18 180°; O8-C9-C10-F11 177° | 3.57
4: C1-C2-C3-N4 73°; C3-N4-O5-H18 180°; O8-C9-C10-F11 -63° | 3.86
5: C1-C2-C3-N4 67°; C3-N4-O5-H18 -180°; O8-C9-C10-F11 -67°; C1 on C2 axial; C3 on C2 equatorial; C10 on C9 axial | 4.68